Enthalpies of homolysis, calculated (gas phase, 298.15 K, ±2 kJ/mol):

**CC(C)c1csc(C(C)(C)C)n1**

bond: radicals formed; enthalpy of homolysis (kJ/mol)
C-C: [CH3] (methyl radical) + C[CH]c1csc(C(C)(C)C)n1; 324
C-C: C[CH]C (isopropyl radical) + CC(C)(C)c1n[c]cs1; 438
C-C: CC(C)c1cs[c]n1 + C[C](C)C (tert-butyl radical); 424
C-C: C[C](C)c1nc(C(C)C)cs1 + [CH3] (methyl radical); 309
C-H: [CH2]C(C)c1csc(C(C)(C)C)n1 + [H] (hydrogen atom); 429
C-H: C[C](C)c1csc(C(C)(C)C)n1 + [H] (hydrogen atom); 361
C-H: CC(C)c1[c]sc(C(C)(C)C)n1 + [H] (hydrogen atom); 494
C-H: [CH2]C(C)(C)c1nc(C(C)C)cs1 + [H] (hydrogen atom); 428

**C=CC(N)C(=O)NCNC(C)=O**

C-C: [CH]=C (vinyl radical) + CC(=O)NCNC(=O)[CH]N; 361
C-N: C=C[CH]C(=O)NCNC(C)=O + [NH2] (amino radical); 290
C-C: C=C[CH]N + CC(=O)NCN[C]=O; 284
C-N: C=CC(N)[C]=O + CC(=O)NC[NH]; 420
C-N: C=CC(N)C([NH])=O + [CH2]NC(C)=O; 403
C-N: [CH2]NC(=O)C(N)C=C + CC([NH])=O; 387
C-N: C=CC(N)C(=O)NC[NH] + C[C]=O (acetyl radical); 413
C-C: C=CC(N)C(=O)NCN[C]=O + [CH3] (methyl radical); 372
C-H: [CH]=CC(N)C(=O)NCNC(C)=O + [H] (hydrogen atom); 463
C-H: C=[C]C(N)C(=O)NCNC(C)=O + [H] (hydrogen atom); 460
C-H: C=C[C](N)C(=O)NCNC(C)=O + [H] (hydrogen atom); 310
N-H: C=CC([NH])C(=O)NCNC(C)=O + [H] (hydrogen atom); 424
N-H: C=CC(N)C(=O)[N]CNC(C)=O + [H] (hydrogen atom); 473
C-H: C=CC(N)C(=O)N[CH]NC(C)=O + [H] (hydrogen atom); 383
N-H: C=CC(N)C(=O)NC[N]C(C)=O + [H] (hydrogen atom); 455
C-H: [CH2]C(=O)NCNC(=O)C(N)C=C + [H] (hydrogen atom); 411